Bonds broken and formed (calculated, gas phase, 298.15 K, bond dissociation enthalpies in kJ/mol, from a machine-learned potential, ±2 kJ/mol)

Cc1nc(CO)c[nH]1 + OO → OCc1c[nH]c(CO)n1 + O; broken C-H in Cc1nc(CO)c[nH]1 377, O-O in OO 210; formed C-O in OCc1c[nH]c(CO)n1 343, H-O in O 496; ΔH 587 - 839 = -252 kJ/mol